**Geometry (calculated, isolated molecules, Å, at the energy minimum)**

20
C5H11O3P
P -0.9850 1.9456 -0.7632
C 1.4951 -1.4378 1.0715
H -2.2079 0.0121 -1.6865
H -1.2502 1.8316 1.6416
H 3.5778 -1.8124 0.9812
O -0.0265 -0.5252 -0.4158
H -2.7957 2.0763 0.8271
O 0.9774 -0.8095 1.9473
C 0.4497 0.7959 -0.6288
C -1.8587 1.5217 0.7930
H 2.7117 -2.7223 2.2280
H 1.0432 0.8397 -1.5444
H -2.9666 1.5686 -2.0819
H -2.0615 0.4562 0.8772
H 1.0563 1.1188 0.2197
O 1.1262 -1.3895 -0.2432
C 2.6675 -2.3665 1.2044
C -2.0182 1.0417 -1.9825
H 2.5923 -3.1977 0.5098
H -1.5267 1.0526 -2.9545

Structure: CC(=O)OOCP(C)C

17
C4H8O4S
C -0.2706 -2.6103 -0.8085
O -1.2359 -0.5016 -0.7545
H 0.6255 2.4978 1.8209
H 0.3577 0.7149 1.7955
H -0.9423 2.6461 -0.2894
O -0.4933 -1.3294 1.2287
H 0.7235 -2.3906 -1.1953
C -0.6074 1.6741 -0.6536
H 2.0154 1.3845 1.8912
O 1.6249 0.1855 -0.6961
H -0.2386 -3.5078 -0.2008
O -1.4380 0.7314 -0.0253
C 1.0122 1.5313 1.5002
S 1.1766 1.5395 -0.2849
H -0.6996 1.6170 -1.7379
H -0.9535 -2.7313 -1.6441
C -0.6565 -1.4511 0.0539

Structure: CC(=O)OOC[S@@](C)=O